Computed bond dissociation enthalpies of C=CCSSCC(F)(F)F (isolated molecules, 298.15 K, machine-learned potential, ±0.5 kcal/mol)

{"bond": "C-S", "radicals_formed": "allyl radical ([CH2]C=C) + FC(F)(F)CS[S]", "bond_dissociation_enthalpy_kcal_per_mol": 47.7}
{"bond": "C-S", "radicals_formed": "C=CCS[S] + [CH2]C(F)(F)F", "bond_dissociation_enthalpy_kcal_per_mol": 59.9}
{"bond": "S-S", "radicals_formed": "C=CC[S] + FC(F)(F)C[S]", "bond_dissociation_enthalpy_kcal_per_mol": 67.0}
{"bond": "C-H", "radicals_formed": "C=C[CH]SSCC(F)(F)F + hydrogen atom ([H])", "bond_dissociation_enthalpy_kcal_per_mol": 84.4}
{"bond": "C-C", "radicals_formed": "[CH2]SSCC=C + F[C](F)F", "bond_dissociation_enthalpy_kcal_per_mol": 92.8}
{"bond": "C-C", "radicals_formed": "vinyl radical ([CH]=C) + [CH2]SSCC(F)(F)F", "bond_dissociation_enthalpy_kcal_per_mol": 96.5}
{"bond": "C-H", "radicals_formed": "C=CCSS[CH]C(F)(F)F + hydrogen atom ([H])", "bond_dissociation_enthalpy_kcal_per_mol": 96.6}
{"bond": "C-H", "radicals_formed": "C=[C]CSSCC(F)(F)F + hydrogen atom ([H])", "bond_dissociation_enthalpy_kcal_per_mol": 108.4}
{"bond": "C-H", "radicals_formed": "[CH]=CCSSCC(F)(F)F + hydrogen atom ([H])", "bond_dissociation_enthalpy_kcal_per_mol": 112.0}
{"bond": "C-F", "radicals_formed": "C=CCSSC[C](F)F + fluorine atom ([F])", "bond_dissociation_enthalpy_kcal_per_mol": 125.4}